## Reaction thermochemistry (computed, isolated molecules, 298.15 K, machine-learned potential, ±0.03 eV)

{"reaction": "COC(=O)CC(=O)OO + C → CCC(=O)OC + O=COO", "type": "exchange of groups with methane", "reaction_enthalpy_ev": 0.266}
{"reaction": "COC(=O)CC(=O)OO + C → CCC(=O)OO + COC=O", "type": "exchange of groups with methane", "reaction_enthalpy_ev": 0.219}
{"reaction": "COC(=O)CC(=O)OO + [H][H] → COC(=O)CC(=O)O + O", "type": "reduction of the hydroperoxide with hydrogen", "reaction_enthalpy_ev": -3.449}
{"reaction": "COC(=O)CC(=O)OO + ClCl → COC(=O)C(Cl)C(=O)OO + Cl", "type": "chlorination of a saturated carbon", "reaction_enthalpy_ev": -0.897}
{"reaction": "COC(=O)CC(=O)OO + O → CO + O=C(O)CC(=O)OO", "type": "hydrolysis of the C(=O)-O bond", "reaction_enthalpy_ev": 0.234}
{"reaction": "COC(=O)CC(=O)OO + CSC → COC(=O)CC(=O)O + CS(C)=O", "type": "oxidation of dimethyl sulfide by the hydroperoxide", "reaction_enthalpy_ev": -2.127}
{"reaction": "COC(=O)CC(=O)OO + ClCl → O=C(CC(=O)OCCl)OO + Cl", "type": "chlorination of a saturated carbon", "reaction_enthalpy_ev": -1.191}